Isomers of C5H7FO3S, computed (isolated molecules, 298.15 K, machine-learned potential, ±0.8 kJ/mol)

{"isomer": "CS(=O)(=O)/C=C/C(=O)CF", "enthalpy_above_the_lowest_of_these_kj_per_mol": 0.0}
{"isomer": "CS(=O)(=O)/C=C\\C(=O)CF", "enthalpy_above_the_lowest_of_these_kj_per_mol": 9.0}